Reaction energies (computed, gas phase, 298.15 K, ±0.03 eV)

reaction	ΔH (eV)	ΔG (eV)
CN(CC(F)(F)F)C(=O)CC(C)(C)C + C → CC + CC(C)CC(=O)N(C)CC(F)(F)F	0.169	0.100
CN(CC(F)(F)F)C(=O)CC(C)(C)C + C → CC(F)(F)F + CN(C)C(=O)CC(C)(C)C	0.040	-0.076
CN(CC(F)(F)F)C(=O)CC(C)(C)C + ClCl → CN(C(=O)CC(C)(C)C)C(Cl)C(F)(F)F + Cl	-1.138	-1.101
CN(CC(F)(F)F)C(=O)CC(C)(C)C + O → CC(C)(C)CC(=O)O + CNCC(F)(F)F	0.175	0.082
CN(CC(F)(F)F)C(=O)CC(C)(C)C + ClCl → CN(CC(F)(F)F)C(=O)C(Cl)C(C)(C)C + Cl	-1.178	-1.138
CP(C)NCc1ccccc1N + ClCl → CP(CCl)NCc1ccccc1N + Cl	-1.191	-1.172
CP(C)NCc1ccccc1N + ClCl → CP(C)NCc1ccc(Cl)cc1N + Cl	-1.310	-1.302
CP(C)NCc1ccccc1N + ClCl → CP(C)NCc1cccc(Cl)c1N + Cl	-1.349	-1.336
CP(C)NCc1ccccc1N + O[N+](=O)[O-] → CP(C)NCc1cc([N+](=O)[O-])ccc1N + O	-1.442	-1.390
CP(C)NCc1ccccc1N + C → CNP(C)C + Cc1ccccc1N	0.275	0.126
CP(C)NCc1ccccc1N + O[N+](=O)[O-] → CP(C)NCc1c(N)cccc1[N+](=O)[O-] + O	-1.264	-1.222
CP(C)NCc1ccccc1N + ClCl → CP(C)NC(Cl)c1ccccc1N + Cl	-1.511	-1.505
CC(C)(C)C1CC(C(N)=O)CO1 + C → CC1COC(C(C)(C)C)C1 + NC=O	0.400	0.268
CC(C)(C)C1CC(C(N)=O)CO1 + ClCl → CC(C)(CCl)C1CC(C(N)=O)CO1 + Cl	-1.239	-1.207
CC(C)(C)C1CC(C(N)=O)CO1 + ClCl → CC(C)(C)C1(Cl)CC(C(N)=O)CO1 + Cl	-1.488	-1.487
CC(C)(C)C1CC(C(N)=O)CO1 + C → CC(C)C + CC1CC(C(N)=O)CO1	0.198	0.097
CC(C)(C)C1CC(C(N)=O)CO1 + O → CC(C)(C)C1CC(C(=O)O)CO1 + N	0.085	0.085
C=CC(OC#N)c1ccco1 + Cl → N#COC(CCCl)c1ccco1	-0.717	-0.239
C=CC(OC#N)c1ccco1 + BrBr → N#COC(c1ccco1)C(Br)CBr	-1.175	-0.652
C=CC(OC#N)c1ccco1 + C=CC=C → N#COC(c1ccco1)C1CC=CCC1	-1.853	-1.204
C=CC(OC#N)c1ccco1 + O → N#COC(CCO)c1ccco1	-0.460	0.023
C=CC(OC#N)c1ccco1 + Cl → CC(Cl)C(OC#N)c1ccco1	-0.715	-0.232
C=CC(OC#N)c1ccco1 + [H][H] → CCC(OC#N)c1ccco1	-1.435	-1.052
C=CC(OC#N)c1ccco1 + Br → CC(Br)C(OC#N)c1ccco1	-0.818	-0.336
C=CC(OC#N)c1ccco1 + O[N+](=O)[O-] → C=CC(OC#N)c1cc([N+](=O)[O-])co1 + O	-1.101	-1.035
CSc1cc2ccc(C(C)=O)cc2o1 + ClCl → CSc1oc2cc(C(C)=O)ccc2c1Cl + Cl	-1.139	-1.121
CSc1cc2ccc(C(C)=O)cc2o1 + C → CC + CSc1cc2ccc(C=O)cc2o1	0.369	0.351
CSc1cc2ccc(C(C)=O)cc2o1 + O[N+](=O)[O-] → CSc1cc2ccc(C(C)=O)c([N+](=O)[O-])c2o1 + O	-0.844	-0.779
CSc1cc2ccc(C(C)=O)cc2o1 + C#N → CSc1cc2ccc(C(C)(O)C#N)cc2o1	-0.318	0.180
CSc1cc2ccc(C(C)=O)cc2o1 + [H][H] → CSc1cc2ccc(C(C)O)cc2o1	-0.510	-0.135
CSc1cc2ccc(C(C)=O)cc2o1 + O[N+](=O)[O-] → CSc1oc2cc(C(C)=O)ccc2c1[N+](=O)[O-] + O	-1.256	-1.171
CSc1cc2ccc(C(C)=O)cc2o1 + CN → CN=C(C)c1ccc2cc(SC)oc2c1 + O	0.038	0.109
CSc1cc2ccc(C(C)=O)cc2o1 + ClCl → CC(=O)c1ccc2cc(SCCl)oc2c1 + Cl	-1.139	-1.090